## Bond lengths and angles of C=C(C)c1ccc(C(C)C)[nH]1 (computed, isolated molecules, atoms numbered as in the SMILES, hydrogens last)

| bond | length (Å) |
| --- | --- |
| C1=C2 | 1.342 |
| C2-C3 | 1.501 |
| C2-C4 | 1.455 |
| C4:C5 | 1.380 |
| C5:C6 | 1.420 |
| C6:C7 | 1.377 |
| C7-C8 | 1.497 |
| C8-C9 | 1.522 |
| C8-C10 | 1.530 |
| C7:N11 | 1.370 |
| N11:C4 | 1.375 |

| angle | value (degrees) |
| --- | --- |
| C1-C2-C3 | 121.0 |
| C1-C2-C4 | 123.2 |
| C3-C2-C4 | 115.7 |
| C2-C4-C5 | 129.9 |
| C2-C4-N11 | 123.5 |
| C5-C4-N11 | 106.6 |
| C4-C5-C6 | 107.9 |
| C5-C6-C7 | 107.6 |
| C6-C7-C8 | 131.8 |
| C6-C7-N11 | 107.1 |
| C8-C7-N11 | 121.1 |
| C7-C8-C9 | 111.1 |
| C7-C8-C10 | 111.0 |
| C9-C8-C10 | 110.4 |